Computed isomers of C6H9NO2 (isolated molecules, 298.15 K, from a machine-learned potential, ±1.7 kJ/mol):

isomer	relative enthalpy (kJ/mol)
C/C=C(\C1CC1)[N+](=O)[O-]	361.8
N/C(=C\C(=O)O)C1CC1	0.0